**Enthalpies of homolysis of O=C(O)CC=CCBr, calculated (isolated molecules, 298.15 K, ±0.5 kcal/mol)**

| bond | radicals formed | enthalpy of homolysis (kcal/mol) |
| --- | --- | --- |
| C-Br | [CH2]C=CCC(=O)O + [Br] (bromine atom) | 56.6 |
| C-C | O=[C]O + [CH2]C=CCBr | 76.8 |
| C-H | O=C(O)[CH]C=CCBr + [H] (hydrogen atom) | 81.1 |
| C-H | O=C(O)CC=C[CH]Br + [H] (hydrogen atom) | 86.7 |
| C-C | [CH2]C(=O)O + [CH]=CCBr | 97.7 |
| C-C | [CH]=CCC(=O)O + [CH2]Br | 101.4 |
| C-O | O=[C]CC=CCBr + [OH] (hydroxyl radical) | 109.4 |
| O-H | [O]C(=O)CC=CCBr + [H] (hydrogen atom) | 110.1 |
| C-H | O=C(O)C[C]=CCBr + [H] (hydrogen atom) | 110.2 |
| C-H | O=C(O)CC=[C]CBr + [H] (hydrogen atom) | 110.6 |